**Calculated conformers (gas phase, atoms numbered as in the SMILES, hydrogens last, ±0.4 kJ/mol)**

**OCCc1cccc(NC[C@@H]2CC[C@@H]3CCS[C@H]3S2)c1**

conformer  shape                                                                                                                                                         ΔE (kJ/mol)
1          H21-O1-C2-C3 -62°; O1-C2-C3-C4 -178°; C2-C3-C4-C5 90°; C7-C8-N9-C10 -154°; C8-N9-C10-C11 64°; C10 on C11 axial; C15 on C14 equatorial; S17 on C18 equatorial  0.0
2          H21-O1-C2-C3 71°; O1-C2-C3-C4 69°; C2-C3-C4-C5 105°; C7-C8-N9-C10 -154°; C8-N9-C10-C11 61°; C10 on C11 axial; C15 on C14 equatorial; S17 on C18 equatorial    0.6
3          H21-O1-C2-C3 -77°; O1-C2-C3-C4 76°; C2-C3-C4-C5 110°; C7-C8-N9-C10 176°; C8-N9-C10-C11 101°; C10 on C11 axial; C15 on C14 equatorial; S17 on C18 equatorial   1.8
4          H21-O1-C2-C3 -170°; O1-C2-C3-C4 69°; C2-C3-C4-C5 95°; C7-C8-N9-C10 35°; C8-N9-C10-C11 62°; C10 on C11 axial; C15 on C14 equatorial; S17 on C18 equatorial     1.9
5          H21-O1-C2-C3 -53°; O1-C2-C3-C4 62°; C2-C3-C4-C5 -96°; C7-C8-N9-C10 -167°; C8-N9-C10-C11 -88°                                                                  9.6

**OCCc1cccc(NC[C@@H]2CC[C@H]3CCS[C@H]3S2)c1**

conformer  shape                                                                                                                                                    ΔE (kJ/mol)
1          H21-O1-C2-C3 52°; O1-C2-C3-C4 -62°; C2-C3-C4-C5 97°; C7-C8-N9-C10 -155°; C8-N9-C10-C11 64°                                                               0.0
2          H21-O1-C2-C3 -158°; O1-C2-C3-C4 76°; C2-C3-C4-C5 110°; C7-C8-N9-C10 159°; C8-N9-C10-C11 109°; C10 on C11 axial; C15 on C14 axial; S17 on C18 equatorial  7.0
3          H21-O1-C2-C3 63°; O1-C2-C3-C4 177°; C2-C3-C4-C5 -88°; C7-C8-N9-C10 40°; C8-N9-C10-C11 93°; C10 on C11 axial; C15 on C14 axial; S17 on C18 equatorial     10.0
4          H21-O1-C2-C3 -171°; O1-C2-C3-C4 69°; C2-C3-C4-C5 -87°; C7-C8-N9-C10 -161°; C8-N9-C10-C11 -178°                                                           11.6
5          H21-O1-C2-C3 -58°; O1-C2-C3-C4 -72°; C2-C3-C4-C5 22°; C7-C8-N9-C10 21°; C8-N9-C10-C11 -177°                                                              15.3

**OCCc1cccc(NN/C=N/O)c1**

conformer  shape                                                                                       ΔE (kJ/mol)
1          H15-O1-C2-C3 -59°; O1-C2-C3-C4 62°; C2-C3-C4-C5 87°; C7-C8-N9-N10 -159°; C8-N9-N10-C11 91°  0.0
2          H15-O1-C2-C3 -58°; O1-C2-C3-C4 62°; C2-C3-C4-C5 84°; C7-C8-N9-N10 27°; C8-N9-N10-C11 93°    1.3
3          H15-O1-C2-C3 56°; O1-C2-C3-C4 -63°; C2-C3-C4-C5 93°; C7-C8-N9-N10 28°; C8-N9-N10-C11 94°    1.7
4          H15-O1-C2-C3 57°; O1-C2-C3-C4 -62°; C2-C3-C4-C5 96°; C7-C8-N9-N10 158°; C8-N9-N10-C11 147°  6.6
5          H15-O1-C2-C3 58°; O1-C2-C3-C4 -63°; C2-C3-C4-C5 94°; C7-C8-N9-N10 -156°; C8-N9-N10-C11 47°  6.9

**OCCc1cccc(NN/C=N\O)c1**

conformer  shape                                                                                          ΔE (kJ/mol)
1          H15-O1-C2-C3 58°; O1-C2-C3-C4 -62°; C2-C3-C4-C5 96°; C7-C8-N9-N10 161°; C8-N9-N10-C11 92°      0.0
2          H15-O1-C2-C3 -59°; O1-C2-C3-C4 62°; C2-C3-C4-C5 81°; C7-C8-N9-N10 -23°; C8-N9-N10-C11 93°      0.9
3          H15-O1-C2-C3 56°; O1-C2-C3-C4 -62°; C2-C3-C4-C5 96°; C7-C8-N9-N10 -158°; C8-N9-N10-C11 -137°   5.0
4          H15-O1-C2-C3 -65°; O1-C2-C3-C4 -177°; C2-C3-C4-C5 89°; C7-C8-N9-N10 -158°; C8-N9-N10-C11 -93°  5.5
5          H15-O1-C2-C3 171°; O1-C2-C3-C4 -68°; C2-C3-C4-C5 80°; C7-C8-N9-N10 159°; C8-N9-N10-C11 93°     7.2

**OCCc1cccc(OCB(O)O)c1**

conformer  shape                                                                                          ΔE (kJ/mol)
1          H15-O1-C2-C3 71°; O1-C2-C3-C4 66°; C2-C3-C4-C5 93°; C7-C8-O9-C10 180°; C8-O9-C10-B11 180°      0.0
2          H15-O1-C2-C3 -66°; O1-C2-C3-C4 -63°; C2-C3-C4-C5 -80°; C7-C8-O9-C10 1°; C8-O9-C10-B11 178°     11.6
3          H15-O1-C2-C3 -64°; O1-C2-C3-C4 -177°; C2-C3-C4-C5 89°; C7-C8-O9-C10 -177°; C8-O9-C10-B11 -77°  15.3
4          H15-O1-C2-C3 65°; O1-C2-C3-C4 178°; C2-C3-C4-C5 90°; C7-C8-O9-C10 -2°; C8-O9-C10-B11 76°       15.3
5          H15-O1-C2-C3 51°; O1-C2-C3-C4 -61°; C2-C3-C4-C5 100°; C7-C8-O9-C10 -173°; C8-O9-C10-B11 65°    18.2

**OCCc1cccc(OCc2cccc(F)c2)c1**

conformer  shape                                                                                        ΔE (kJ/mol)
1          H19-O1-C2-C3 -58°; O1-C2-C3-C4 63°; C2-C3-C4-C5 83°; C7-C8-O9-C10 2°; C8-O9-C10-C11 -74°     0.0
2          H19-O1-C2-C3 58°; O1-C2-C3-C4 -64°; C2-C3-C4-C5 91°; C7-C8-O9-C10 -3°; C8-O9-C10-C11 74°     0.1
3          H19-O1-C2-C3 58°; O1-C2-C3-C4 -63°; C2-C3-C4-C5 92°; C7-C8-O9-C10 -2°; C8-O9-C10-C11 74°     0.5
4          H19-O1-C2-C3 -59°; O1-C2-C3-C4 62°; C2-C3-C4-C5 84°; C7-C8-O9-C10 179°; C8-O9-C10-C11 -178°  3.4
5          H19-O1-C2-C3 -57°; O1-C2-C3-C4 63°; C2-C3-C4-C5 82°; C7-C8-O9-C10 1°; C8-O9-C10-C11 180°     3.6